Distorted molecules: calculated positions (Å) and forces (eV/Å, ±0.009); atoms in the order of the SMILES, hydrogens last

C=CO[C@@H](/C=C/CCO)c1ccc([N+](=O)[O-])cc1

Energy above the relaxed shape: 0.741 eV

33
positions, forces
C 1.598 -1.873 -2.422 1.717 1.444 1.201
C 2.433 -1.086 -1.674 -2.663 -0.775 -0.721
O 2.047 -0.153 -0.765 0.537 0.114 0.185
C 0.668 0.105 -0.542 -0.359 -1.339 -2.040
C 0.042 -0.988 0.294 1.609 1.673 -0.684
C -0.986 -1.686 -0.080 -1.317 -1.359 1.603
C -1.616 -2.747 0.791 -1.225 -0.852 -2.516
C -1.624 -4.105 -0.008 1.306 -0.017 2.005
O -2.368 -3.962 -1.173 -0.388 2.293 0.825
C 0.556 1.426 0.079 -1.589 1.984 1.080
C -0.751 1.886 0.439 1.096 0.528 0.080
C -0.951 3.149 1.005 1.635 -0.843 -0.283
C 0.198 3.928 1.243 -1.573 0.352 0.394
N -0.045 5.261 1.908 6.297 -1.769 -2.185
O 1.000 5.947 2.033 -1.572 -0.235 0.306
O -1.130 5.532 2.184 -4.294 1.705 1.521
C 1.467 3.526 0.912 -0.273 0.175 0.010
C 1.619 2.284 0.321 0.394 -0.664 -0.237
H 2.059 -2.524 -3.114 0.312 -0.557 -0.567
H 0.540 -1.833 -2.382 -0.617 -0.001 0.147
H 3.488 -1.114 -1.755 0.764 -0.111 -0.030
H 0.153 0.144 -1.560 0.467 -0.067 1.090
H 0.563 -1.113 1.203 0.281 -0.385 1.099
H -1.450 -1.499 -0.997 -0.638 0.198 -1.371
H -2.683 -2.548 0.973 0.359 0.285 0.077
H -1.110 -2.856 1.711 0.602 -0.189 0.977
H -2.004 -4.916 0.664 0.014 0.556 -0.531
H -0.558 -4.345 -0.205 -0.474 0.004 -0.187
H -2.369 -4.750 -1.642 0.032 -2.063 -1.189
H -1.587 1.243 0.291 -0.482 -0.348 -0.147
H -1.919 3.481 1.293 -0.449 0.256 0.119
H 2.296 4.182 1.096 0.174 0.043 0.059
H 2.600 1.946 0.056 0.319 -0.033 -0.088

COCCCCP(=O)(OC)OC

Energy above the relaxed shape: 5.901 eV

29
positions, forces
C -3.575 0.367 1.966 -2.263 2.313 1.263
O -2.439 0.329 1.157 -1.105 -1.199 0.743
C -2.793 -0.032 -0.134 -3.718 1.615 -1.476
C -1.643 -0.114 -0.907 7.776 2.816 -6.758
C -0.600 -1.206 -0.612 -0.699 -3.509 3.401
C 0.853 -1.368 -1.201 -3.084 0.894 -1.814
P 1.869 -0.104 -0.721 1.335 7.618 -2.118
O 1.567 1.338 -1.323 0.891 -4.893 1.203
O 3.438 -0.620 -1.054 -8.236 -2.962 0.043
C 4.234 0.381 -0.986 10.519 -1.632 3.494
O 1.859 0.079 0.811 -0.362 -1.445 1.767
C 0.978 0.957 1.633 2.367 2.093 -3.603
H -4.204 -0.562 2.022 0.804 0.588 -0.536
H -4.427 1.315 1.516 2.573 -2.632 1.532
H -3.216 0.554 3.050 -0.762 0.178 -1.886
H -3.396 0.878 -0.615 0.565 -1.917 1.066
H -3.339 -0.994 -0.414 -0.115 0.876 1.714
H -0.985 0.981 -0.997 -1.763 -2.782 0.803
H -1.793 -0.205 -2.077 -0.598 0.094 2.208
H -1.032 -2.288 -0.847 0.314 2.189 0.451
H -0.532 -1.230 0.571 0.157 -0.120 -2.186
H 1.337 -2.256 -0.926 0.116 -1.589 0.391
H 0.701 -1.313 -2.301 0.630 -0.162 0.534
H 4.190 1.268 -1.455 -1.188 2.643 -2.359
H 4.558 0.624 0.116 -0.677 -0.280 -1.652
H 5.283 -0.319 -1.404 -1.972 2.990 0.975
H -0.075 0.658 1.572 0.552 0.263 0.412
H 1.287 1.978 1.161 -1.754 -1.395 0.556
H 1.558 1.031 2.504 -0.304 -0.653 1.828